Relaxed molecules: calculated positions (Å); atoms in the order of the SMILES, hydrogens last

C=C=Cc1cccs1

C1: at (-0.776, 2.099, 2.458)
C2: at (-0.565, 1.722, 1.226)
C3: at (-0.350, 1.325, -0.007)
C4: at (0.043, -0.025, -0.392)
C5: at (0.278, -0.476, -1.665)
C6: at (0.643, -1.847, -1.709)
C7: at (0.679, -2.413, -0.467)
S8: at (0.270, -1.286, 0.759)
H9: at (-1.759, 2.024, 2.903)
H10: at (0.026, 2.497, 3.065)
H11: at (-0.467, 2.035, -0.817)
H12: at (0.190, 0.159, -2.534)
H13: at (0.868, -2.387, -2.615)
H14: at (0.922, -3.429, -0.206)

CC(=O)CCC(=O)/C=C(/O)C(=O)O

C1: at (3.452, -1.034, 0.940)
C2: at (2.029, -0.627, 1.203)
O3: at (1.168, -1.427, 1.494)
C4: at (1.718, 0.852, 1.086)
C5: at (0.228, 1.113, 1.100)
C6: at (-0.465, 0.532, -0.108)
O7: at (0.207, 0.188, -1.082)
C8: at (-1.913, 0.461, -0.027)
C9: at (-2.795, -0.005, -0.943)
O10: at (-4.092, 0.019, -0.652)
C11: at (-2.579, -0.599, -2.331)
O12: at (-3.581, -0.945, -2.919)
O13: at (-1.380, -0.712, -2.823)
H14: at (3.666, -0.891, -0.120)
H15: at (3.598, -2.077, 1.204)
H16: at (4.142, -0.402, 1.498)
H17: at (2.203, 1.361, 1.922)
H18: at (2.178, 1.237, 0.176)
H19: at (0.017, 2.185, 1.108)
H20: at (-0.232, 0.693, 1.995)
H21: at (-2.354, 0.816, 0.896)
H22: at (-4.528, -0.368, -1.437)
H23: at (-0.687, -0.370, -2.180)

CC(C)/C=C/C=C\N

C1: at (-1.734, 0.380, 2.070)
C2: at (-1.461, 0.513, 0.572)
C3: at (-2.751, 0.310, -0.221)
C4: at (-0.415, -0.466, 0.137)
C5: at (0.778, -0.137, -0.381)
C6: at (1.777, -1.097, -0.807)
C7: at (2.993, -0.785, -1.288)
N8: at (3.488, 0.497, -1.509)
H9: at (-2.506, 1.082, 2.388)
H10: at (-0.833, 0.569, 2.651)
H11: at (-2.081, -0.627, 2.303)
H12: at (-1.085, 1.522, 0.374)
H13: at (-3.140, -0.696, -0.060)
H14: at (-2.580, 0.436, -1.290)
H15: at (-3.517, 1.020, 0.093)
H16: at (-0.664, -1.518, 0.257)
H17: at (1.000, 0.920, -0.500)
H18: at (1.524, -2.146, -0.740)
H19: at (3.662, -1.574, -1.602)
H20: at (4.491, 0.565, -1.477)
H21: at (3.054, 1.227, -0.970)

CC#CN(C(N)=O)C(=O)O

C1: at (0.410, -2.997, -0.809)
C2: at (0.140, -1.645, -0.330)
C3: at (-0.103, -0.545, 0.091)
N4: at (-0.358, 0.716, 0.537)
C5: at (0.209, 1.815, -0.122)
N6: at (0.976, 1.512, -1.181)
O7: at (0.010, 2.966, 0.250)
C8: at (-1.217, 0.825, 1.695)
O9: at (-1.652, -0.164, 2.200)
O10: at (-1.446, 2.054, 2.096)
H11: at (1.078, -2.971, -1.668)
H12: at (-0.513, -3.488, -1.112)
H13: at (0.881, -3.592, -0.029)
H14: at (1.133, 0.561, -1.457)
H15: at (1.410, 2.275, -1.663)
H16: at (-0.958, 2.680, 1.502)

C#CC/C=C\C=N\c1ccc(N)cc1

C1: at (3.421, -4.762, -0.715)
C2: at (3.296, -3.596, -0.434)
C3: at (3.154, -2.174, -0.122)
C4: at (3.066, -1.339, -1.371)
C5: at (2.142, -0.408, -1.648)
C6: at (1.029, -0.031, -0.795)
N7: at (0.232, 0.904, -1.160)
C8: at (-0.864, 1.212, -0.332)
C9: at (-1.594, 0.253, 0.375)
C10: at (-2.676, 0.625, 1.160)
C11: at (-3.053, 1.965, 1.266)
N12: at (-4.099, 2.347, 2.109)
C13: at (-2.332, 2.921, 0.546)
C14: at (-1.267, 2.545, -0.255)
H15: at (3.530, -5.790, -0.956)
H16: at (2.286, -2.031, 0.518)
H17: at (4.026, -1.858, 0.457)
H18: at (3.844, -1.525, -2.101)
H19: at (2.203, 0.136, -2.582)
H20: at (0.896, -0.545, 0.159)
H21: at (-1.340, -0.794, 0.280)
H22: at (-3.240, -0.132, 1.691)
H23: at (-4.545, 3.210, 1.845)
H24: at (-4.780, 1.624, 2.275)
H25: at (-2.616, 3.963, 0.613)
H26: at (-0.720, 3.282, -0.826)

N#C[C@@H]1C[C@@H]1CC(=O)O

N1: at (0.262, -2.633, 1.177)
C2: at (0.589, -1.525, 1.240)
C3: at (0.954, -0.135, 1.293)
C4: at (-0.062, 0.856, 1.820)
C5: at (0.252, 0.829, 0.361)
C6: at (-0.760, 0.308, -0.615)
C7: at (-0.113, -0.189, -1.881)
O8: at (1.058, -0.118, -2.142)
O9: at (-1.021, -0.724, -2.717)
H10: at (1.996, 0.048, 1.502)
H11: at (-1.012, 0.450, 2.136)
H12: at (0.318, 1.668, 2.420)
H13: at (0.893, 1.612, -0.017)
H14: at (-1.342, -0.511, -0.191)
H15: at (-1.475, 1.087, -0.889)
H16: at (-0.536, -1.022, -3.496)